Distorted molecules: calculated positions (Å) and forces (kcal/mol/Å, ±0.2); atoms in the order of the SMILES, hydrogens last

CC(C)CC(=N)OCC=O

Energy above the relaxed shape: 104.7 kcal/mol

C1: at (-0.437, -1.306, -2.652); force (-32.7, 100.1, 28.7)
C2: at (-0.249, -0.849, -1.276); force (-64.7, 9.7, 87.1)
C3: at (-1.645, -1.043, -0.399); force (101.1, -82.4, -5.5)
C4: at (0.034, 0.727, -1.125); force (196.7, -205.1, 51.7)
C5: at (0.319, 1.071, 0.294); force (169.9, -258.9, -214.5)
N6: at (-0.046, 1.949, 0.876); force (-230.3, 325.8, 171.0)
O7: at (1.453, 0.380, 0.780); force (-36.7, 8.2, -22.0)
C8: at (1.717, 0.823, 2.078); force (84.9, -1.7, -13.6)
C9: at (0.723, 0.352, 3.060); force (55.2, 13.8, -115.1)
O10: at (0.866, 0.595, 4.160); force (-0.3, 30.8, 172.1)
H11: at (-1.242, -0.698, -2.990); force (-15.0, 18.0, -24.8)
H12: at (0.383, -1.119, -3.205); force (63.2, 10.6, -48.5)
H13: at (-0.791, -2.206, -2.783); force (-29.8, -116.4, -4.7)
H14: at (0.443, -1.510, -0.786); force (20.9, 10.6, 10.2)
H15: at (-1.498, -0.878, 0.636); force (8.5, 22.0, 23.0)
H16: at (-2.293, -0.423, -0.823); force (-73.7, 54.5, -33.8)
H17: at (-1.966, -2.097, -0.354); force (-3.0, 8.3, -18.3)
H18: at (0.917, 0.756, -1.810); force (-6.4, 23.4, 21.7)
H19: at (-0.662, 1.205, -1.468); force (-177.5, 120.4, -85.5)
H20: at (-0.994, 2.447, 0.421); force (80.0, -35.9, 35.2)
H21: at (2.017, 1.877, 2.170); force (-21.0, 0.1, -3.2)
H22: at (2.733, 0.369, 2.232); force (-23.4, -5.4, 13.6)
H23: at (0.048, -0.282, 2.641); force (-65.8, -50.5, -24.6)

Bond to hydrogen, length, relaxed length, force on H away from its neighbour:
C1–H11 1.064 1.091 29.5
C1–H12 1.007 1.090 80.1
C1–H13 0.976 1.089 118.8
C2–H14 1.075 1.091 11.6
C3–H15 1.058 1.089 27.1
C3–H16 0.992 1.091 96.7
C3–H17 1.103 1.090 -7.8
C4–H18 1.118 1.091 -17.7
C4–H19 0.911 1.092 230.9
N6–H20 1.164 1.014 -94.3
C8–H21 1.100 1.089 -5.9
C8–H22 1.123 1.088 -17.1
C9–H23 1.016 1.104 85.3

C=CC/N=C/c1ccc(C)cc1

Energy above the relaxed shape: 41.0 kcal/mol

C1: at (-0.981, -1.967, 3.501); force (14.8, -110.3, 59.5)
C2: at (-0.108, -2.914, 3.135); force (0.9, -11.1, 9.0)
C3: at (0.810, -2.798, 1.992); force (11.7, 24.4, -70.0)
N4: at (0.725, -1.444, 1.286); force (3.8, -19.0, 36.3)
C5: at (0.293, -1.363, 0.095); force (8.6, -10.4, 40.1)
C6: at (0.127, -0.126, -0.593); force (-3.3, 45.8, -12.4)
C7: at (0.413, 1.137, 0.060); force (22.7, 2.5, -18.8)
C8: at (0.385, 2.338, -0.676); force (-47.7, -89.3, -16.5)
C9: at (-0.192, 2.228, -2.051); force (68.3, 126.8, 90.9)
C10: at (-0.217, 3.640, -2.696); force (-132.9, -91.8, -66.0)
C11: at (-0.488, 1.072, -2.603); force (-11.2, -74.0, -49.0)
C12: at (-0.317, -0.180, -1.914); force (22.3, 132.2, 59.5)
H13: at (-1.558, -2.234, 4.382); force (-5.9, 12.2, -5.4)
H14: at (-1.073, -1.099, 3.034); force (-8.6, 82.5, -42.6)
H15: at (-0.015, -3.914, 3.634); force (-7.8, 27.8, -3.8)
H16: at (1.882, -2.872, 2.254); force (-13.4, -5.7, 3.5)
H17: at (0.568, -3.610, 1.237); force (8.1, 13.4, 16.4)
H18: at (-0.008, -2.229, -0.417); force (-10.5, -33.3, -22.4)
H19: at (0.845, 1.093, 1.081); force (-13.2, 0.9, -17.1)
H20: at (0.590, 3.231, -0.139); force (4.5, 19.5, -6.1)
H21: at (-0.396, 3.424, -3.802); force (19.4, 16.7, 23.9)
H22: at (-1.217, 4.114, -2.464); force (24.8, -6.7, 5.6)
H23: at (0.517, 4.292, -2.506); force (67.2, 43.9, 17.2)
H24: at (-0.755, 1.079, -3.680); force (-1.4, -4.1, 19.0)
H25: at (-0.499, -1.060, -2.307); force (-21.5, -93.0, -50.7)

Bond to hydrogen, length, relaxed length, force on H away from its neighbour:
C1–H13 1.086 1.081 -4.2
C1–H14 0.990 1.080 93.2
C2–H15 1.121 1.084 -27.1
C3–H16 1.106 1.094 -11.8
C3–H17 1.135 1.099 -22.2
C5–H18 1.050 1.097 41.4
C7–H19 1.110 1.081 -20.9
C8–H20 1.062 1.083 14.2
C10–H21 1.141 1.088 -29.4
C10–H22 1.131 1.092 -23.6
C10–H23 1.000 1.089 81.2
C11–H24 1.110 1.082 -18.1
C12–H25 0.981 1.083 107.7